**Calculated tautomeric equilibria (gas phase, 298.15 K, ±0.4 kcal/mol)**

tautomer A: tautomer B | ΔH (A to B) (kcal/mol) | ΔG (A to B) (kcal/mol)
COCOC(S)=COC(F)(F)F: COCOC(=S)COC(F)(F)F | -13.0 | -12.3
CCOC(=S)C=C(N)O: CCOC(=S)CC(N)=O | -4.6 | -5.4
CCOC(S)=CC(=N)O: CCOC(=S)CC(N)=O | -23.9 | -23.6
CCOC(=S)CC(=N)O: CCOC(=S)CC(N)=O | -12.5 | -12.6
C#CC=C(N)S: C#CCC(N)=S | -8.5 | -8.4
C#CCC(=N)S: C#CCC(N)=S | -9.5 | -9.2